Relaxed molecules, computed positions (Å). Atoms in the order of the SMILES, hydrogens last

23
C8H11ClO3
C -1.281 3.432 1.487
C -1.083 2.191 1.931
O -0.820 1.067 1.214
C -0.706 1.210 -0.191
C 0.095 0.075 -0.735
C 0.642 -0.889 0.003
C 1.409 -1.969 -0.657
O 1.630 -2.056 -1.839
O 1.843 -2.863 0.246
C 2.606 -3.938 -0.311
C -2.109 1.241 -0.795
Cl -2.040 1.751 -2.498
H -1.461 4.206 2.216
H -1.271 3.714 0.446
H -1.115 1.952 2.984
H -0.196 2.148 -0.431
H 0.219 0.050 -1.812
H 0.548 -0.917 1.077
H 2.873 -4.571 0.527
H 2.011 -4.487 -1.035
H 3.495 -3.552 -0.804
H -2.733 1.954 -0.265
H -2.561 0.254 -0.759

Bonds of each atom but hydrogen, with their lengths:
C1: C2 1.333, H13 1.078, H14 1.079
C2: C1 1.333, O3 1.359, H15 1.080
O3: C2 1.359, C4 1.417
C4: O3 1.417, C5 1.492, C11 1.528, H16 1.094
C5: C4 1.492, C6 1.332, H17 1.084
C6: C5 1.332, C7 1.480, H18 1.078
C7: C6 1.480, O8 1.206, O9 1.343
O8: C7 1.206
O9: C7 1.343, C10 1.431
C10: O9 1.431, H19 1.084, H20 1.086, H21 1.087
C11: C4 1.528, Cl12 1.779, H22 1.086, H23 1.086
Cl12: C11 1.779

Double bonds: C1=C2, C5=C6, C7=O8

C4 [C@@H]: H16, C5, C11 clockwise seen from O3
C5=C6 E: C4 and C7 on opposite sides

SMILES: C=CO[C@@H](/C=C/C(=O)OC)CCl

---

18
C6H9NO2
C 2.103 -2.388 -0.843
C 1.882 -1.305 -0.361
C 1.583 0.010 0.202
C 0.174 0.480 -0.160
C -0.896 -0.432 0.442
N -2.215 -0.099 -0.113
C -0.005 1.943 0.247
O 0.919 2.652 0.546
O -1.261 2.395 0.230
H 2.320 -3.339 -1.260
H 1.689 -0.020 1.288
H 2.303 0.742 -0.155
H 0.067 0.445 -1.250
H -0.611 -1.470 0.266
H -0.937 -0.276 1.521
H -2.299 -0.455 -1.057
H -2.953 -0.525 0.430
H -1.863 1.641 0.026

Bonds of each atom but hydrogen, with their lengths:
C1: C2 1.206, H10 1.061
C2: C1 1.206, C3 1.461
C3: C2 1.461, C4 1.529, H11 1.092, H12 1.087
C4: C3 1.529, C5 1.529, C7 1.529, H13 1.096
C5: C4 1.529, N6 1.469, H14 1.091, H15 1.091
N6: C5 1.469, H16 1.012, H17 1.010
C7: C4 1.529, O8 1.202, O9 1.335
O8: C7 1.202
O9: C7 1.335, H18 0.986

Double bond: C7=O8
Triple bond: C1#C2

C4 [C@@H]: H13, C5, C7 clockwise seen from C3

SMILES: C#CC[C@@H](CN)C(=O)O

---

17
C6H8O3
C -3.077 0.182 0.224
C -1.598 0.269 0.009
O -0.770 0.359 0.877
O -1.321 0.225 -1.318
C 0.009 0.256 -1.746
C 1.003 -0.315 -1.121
C 1.980 -0.795 -0.399
C 2.579 0.017 0.723
O 1.979 -0.340 1.954
H -3.589 0.910 -0.399
H -3.420 -0.808 -0.070
H -3.297 0.352 1.272
H 0.099 0.771 -2.689
H 2.293 -1.826 -0.513
H 3.641 -0.193 0.825
H 2.450 1.080 0.511
H 1.039 -0.144 1.862

Bonds of each atom but hydrogen, with their lengths:
C1: C2 1.497, H10 1.086, H11 1.088, H12 1.084
C2: C1 1.497, O3 1.203, O4 1.356
O3: C2 1.203
O4: C2 1.356, C5 1.398
C5: O4 1.398, C6 1.306, H13 1.078
C6: C5 1.306, C7 1.306
C7: C6 1.306, C8 1.509, H14 1.083
C8: C7 1.509, O9 1.415, H15 1.087, H16 1.092
O9: C8 1.415, H17 0.965

Double bonds: C2=O3, C5=C6, C6=C7

SMILES: CC(=O)OC=C=CCO